# Computed acidities of COc1c[nH]c2cc(N)ccc12 (gas phase, 298.15 K, ±0.02 eV)

ion formed	atom	deprotonation enthalpy (eV)
COc1c[n-]c2cc(N)ccc12	N	15.288
COc1c[nH]c2cc([NH-])ccc12	N	15.937